# Bonds broken and formed (computed, gas phase, 298.15 K, bond dissociation enthalpies in kJ/mol, machine-learned potential, ±3 kJ/mol)

COC(=O)Cc1cccc(C=[N+]=[N-])c1 + hydrogen sulfide, S → methanethiol, CS + [N-]=[N+]=Cc1cccc(CC(=O)O)c1
Broken: C-O in COC(=O)Cc1cccc(C=[N+]=[N-])c1 366.0, S-H in hydrogen sulfide, S 380.5
Formed: C-S in methanethiol, CS 311.1, O-H in [N-]=[N+]=Cc1cccc(CC(=O)O)c1 456.6
ΔH = 746.5 - 767.7 = -21.2 kJ/mol